**Electron affinities of radicals (computed, gas phase, 298.15 K, ±2 kJ/mol)**

radical: anion, electron affinity (kJ/mol)
[CH2]C(=O)c1ccc(N(C)C)[nH]1: [CH2-]C(=O)c1ccc(N(C)C)[nH]1, 185
CC(=O)C1=CC=C(N(C)C)[N]1: CC(=O)c1ccc(N(C)C)[n-]1, 203
[CH2]C(=O)c1ccc(S)[nH]1: [CH2-]C(=O)c1ccc(S)[nH]1, 216
CC(=O)c1ccc([S])[nH]1: CC(=O)c1ccc([S-])[nH]1, 246
CC(=O)C1=CC=C(S)[N]1: CC(=O)c1ccc(S)[n-]1, 263
[CH2]C(=O)c1ccc([N+](=O)[O-])[nH]1: [CH2-]C(=O)c1ccc([N+](=O)[O-])[nH]1, 265
CC(=O)C1=CC=C([N+](=O)[O-])[N]1: CC(=O)c1ccc([N+](=O)[O-])[n-]1, 372